Computed reaction energies (isolated molecules, 298.15 K, ±1 kcal/mol)

{"reaction": "Cc1cc(OCO)cc(OC(F)(F)F)c1C(=O)CF + CN = CN=C(CF)c1c(C)cc(OCO)cc1OC(F)(F)F + O", "delta_h_kcal_per_mol": -4.9, "delta_g_kcal_per_mol": -3.7}
{"reaction": "Cc1cc(Oc2cncnc2CC(O)O)ccc1C(=O)O = Cc1cc(Oc2cncnc2C=CO)ccc1C(=O)O + O", "delta_h_kcal_per_mol": 7.0, "delta_g_kcal_per_mol": -4.4}
{"reaction": "Cc1cc(P(C)CC(C)C)cnn1 + ClCl = Cc1cc(P(C)CC(C)(C)Cl)cnn1 + Cl", "delta_h_kcal_per_mol": -32.7, "delta_g_kcal_per_mol": -31.4}
{"reaction": "Cc1cc(S(=O)(=O)Nc2nc(F)cnc2C)ncn1 + ClCl = Cc1ncc(F)nc1NS(=O)(=O)c1ncnc(C)c1Cl + Cl", "delta_h_kcal_per_mol": -23.2, "delta_g_kcal_per_mol": -21.8}
{"reaction": "Cc1cc(S(C)(=O)=O)ccc1CCn1nnnc1NN + ClCl = Cc1cc(S(C)(=O)=O)cc(Cl)c1CCn1nnnc1NN + Cl", "delta_h_kcal_per_mol": -30.7, "delta_g_kcal_per_mol": -30.2}
{"reaction": "Cc1cc(S)c(S(=O)(=O)NC2([Si](C)(C)C)CC2)cn1 + [H][H] = Cc1cc(S)c(S(=O)(=O)NC(C)(C)[Si](C)(C)C)cn1", "delta_h_kcal_per_mol": -34.5, "delta_g_kcal_per_mol": -26.6}
{"reaction": "Cc1cc(S)nn1CN + O[N+](=O)[O-] = Cc1c([N+](=O)[O-])c(S)nn1CN + O", "delta_h_kcal_per_mol": -29.6, "delta_g_kcal_per_mol": -27.5}
{"reaction": "Cc1cc2c(C)cc(N(Cc3cncs3)C(=O)O)cc2nn1 + CO = COC(=O)N(Cc1cncs1)c1cc(C)c2cc(C)nnc2c1 + O", "delta_h_kcal_per_mol": -4.1, "delta_g_kcal_per_mol": -2.8}
{"reaction": "Cc1cc2cc(C(=O)OC(Br)C#N)ncc2cc1F + ClCl = N#CC(Br)OC(=O)c1cc2cc(CCl)c(F)cc2cn1 + Cl", "delta_h_kcal_per_mol": -24.8, "delta_g_kcal_per_mol": -24.0}
{"reaction": "Cc1cc2ccc(N(O)CO)cc2c(NCc2cccnc2)c1C + ClCl = Cc1c(CCl)cc2ccc(N(O)CO)cc2c1NCc1cccnc1 + Cl", "delta_h_kcal_per_mol": -23.5, "delta_g_kcal_per_mol": -24.0}
{"reaction": "Cc1cc2ccncc2cc1NCCCO + ClCl = Cc1c(NCCCO)cc2cnccc2c1Cl + Cl", "delta_h_kcal_per_mol": -27.1, "delta_g_kcal_per_mol": -26.7}